**Bond lengths and angles, calculated (isolated molecules, atoms numbered as in the SMILES, hydrogens last)**

CP(C)[C@]1([N+](=O)[O-])CCC[C@@H](/C=C/[C@H]2COc3ncccc32)C1:

| bond | length (Å) |
| --- | --- |
| C1-P2 | 1.831 |
| P2-C3 | 1.834 |
| P2-C4 | 1.887 |
| C4-N5 | 1.512 |
| N5=O6 | 1.223 |
| N5-O7 | 1.225 |
| C4-C8 | 1.529 |
| C8-C9 | 1.525 |
| C9-C10 | 1.523 |
| C10-C11 | 1.529 |
| C11-C12 | 1.497 |
| C12=C13 | 1.334 |
| C13-C14 | 1.494 |
| C14-C15 | 1.544 |
| C15-O16 | 1.441 |
| O16-C17 | 1.355 |
| C17:N18 | 1.312 |
| N18:C19 | 1.347 |
| C19:C20 | 1.386 |
| C20:C21 | 1.400 |
| C21:C22 | 1.375 |
| C11-C23 | 1.534 |
| C23-C4 | 1.530 |
| C22-C14 | 1.506 |
| C22:C17 | 1.398 |

| angle | value (degrees) |
| --- | --- |
| C1-P2-C3 | 99.5 |
| C1-P2-C4 | 102.6 |
| C3-P2-C4 | 101.2 |
| P2-C4-N5 | 108.1 |
| P2-C4-C8 | 111.7 |
| P2-C4-C23 | 109.4 |
| N5-C4-C8 | 108.0 |
| N5-C4-C23 | 108.4 |
| C8-C4-C23 | 111.1 |
| C4-N5-O6 | 118.1 |
| C4-N5-O7 | 117.6 |
| O6-N5-O7 | 124.2 |
| C4-C8-C9 | 111.5 |
| C8-C9-C10 | 111.1 |

O[C@H]([C@@H](O)CC(F)F)[C@H]1CO1:

| bond | length (Å) |
| --- | --- |
| O1-C2 | 1.408 |
| C2-C3 | 1.532 |
| C3-O4 | 1.424 |
| C3-C5 | 1.514 |
| C5-C6 | 1.503 |
| C6-F7 | 1.364 |
| C6-F8 | 1.360 |
| C2-C9 | 1.511 |
| C9-C10 | 1.456 |
| C10-O11 | 1.439 |
| O11-C9 | 1.439 |

| angle | value (degrees) |
| --- | --- |
| O1-C2-C3 | 110.1 |
| O1-C2-C9 | 112.6 |
| C3-C2-C9 | 109.4 |
| C2-C3-O4 | 109.0 |
| C2-C3-C5 | 112.2 |
| O4-C3-C5 | 106.7 |
| C3-C5-C6 | 111.7 |
| C5-C6-F7 | 109.7 |
| C5-C6-F8 | 109.7 |
| F7-C6-F8 | 106.8 |
| C2-C9-C10 | 122.4 |
| C2-C9-O11 | 115.3 |
| C10-C9-O11 | 59.6 |
| C9-C10-O11 | 59.6 |

O[C@@H]([C@H]1CO1)[C@H](O)CC(F)F:

| bond | length (Å) |
| --- | --- |
| O1-C2 | 1.415 |
| C2-C3 | 1.509 |
| C3-C4 | 1.458 |
| C4-O5 | 1.439 |
| C2-C6 | 1.526 |
| C6-O7 | 1.417 |
| C6-C8 | 1.524 |
| C8-C9 | 1.503 |
| C9-F10 | 1.365 |
| C9-F11 | 1.360 |
| O5-C3 | 1.433 |

| angle | value (degrees) |
| --- | --- |
| O1-C2-C3 | 110.9 |
| O1-C2-C6 | 110.2 |
| C3-C2-C6 | 112.4 |
| C2-C3-C4 | 121.2 |
| C2-C3-O5 | 114.3 |
| C4-C3-O5 | 59.7 |
| C3-C4-O5 | 59.3 |
| C4-O5-C3 | 61.0 |
| C2-C6-O7 | 109.1 |
| C2-C6-C8 | 113.1 |
| O7-C6-C8 | 110.5 |
| C6-C8-C9 | 110.9 |
| C8-C9-F10 | 109.6 |
| C8-C9-F11 | 110.0 |

C#COB(O)[C@H]1C[C@](C#C)(C#N)[C@@H]2[C@@H](C(F)(F)F)CNC[C@]21OC:

| bond | length (Å) |
| --- | --- |
| C1#C2 | 1.203 |
| C2-O3 | 1.304 |
| O3-B4 | 1.403 |
| B4-O5 | 1.347 |
| B4-C6 | 1.568 |
| C6-C7 | 1.546 |
| C7-C8 | 1.576 |
| C8-C9 | 1.466 |
| C9#C10 | 1.204 |
| C8-C11 | 1.473 |
| C11#N12 | 1.156 |
| C8-C13 | 1.558 |
| C13-C14 | 1.527 |
| C14-C15 | 1.513 |
| C15-F16 | 1.342 |
| C15-F17 | 1.333 |
| C15-F18 | 1.342 |
| C14-C19 | 1.536 |
| C19-N20 | 1.457 |
| N20-C21 | 1.452 |
| C21-C22 | 1.521 |
| C22-O23 | 1.418 |
| O23-C24 | 1.412 |
| C22-C6 | 1.540 |
| C22-C13 | 1.530 |

| angle | value (degrees) |
| --- | --- |
| C1-C2-O3 | 178.0 |
| C2-O3-B4 | 118.5 |
| O3-B4-O5 | 120.9 |
| O3-B4-C6 | 117.8 |
| O5-B4-C6 | 121.2 |
| B4-C6-C7 | 114.8 |
| B4-C6-C22 | 113.4 |
| C7-C6-C22 | 102.7 |
| C6-C7-C8 | 107.4 |
| C7-C8-C9 | 110.5 |
| C7-C8-C11 | 109.7 |
| C7-C8-C13 | 103.4 |
| C9-C8-C11 | 109.0 |
| C9-C8-C13 | 111.9 |

C#C[C@H](C)CC#N:

| bond | length (Å) |
| --- | --- |
| C1#C2 | 1.205 |
| C2-C3 | 1.463 |
| C3-C4 | 1.527 |
| C3-C5 | 1.540 |
| C5-C6 | 1.462 |
| C6#N7 | 1.156 |

| angle | value (degrees) |
| --- | --- |
| C1-C2-C3 | 178.4 |
| C2-C3-C4 | 111.3 |
| C2-C3-C5 | 108.8 |
| C4-C3-C5 | 111.6 |
| C3-C5-C6 | 111.5 |
| C5-C6-N7 | 178.5 |

NC(=O)[C@]12NCC[C@H]1[C@@H]1C[C@H](COC(F)(F)F)CO[C@]1(F)C[C@H]2F:

| bond | length (Å) |
| --- | --- |
| N1-C2 | 1.361 |
| C2=O3 | 1.217 |
| C2-C4 | 1.550 |
| C4-N5 | 1.460 |
| N5-C6 | 1.470 |
| C6-C7 | 1.543 |
| C7-C8 | 1.544 |
| C8-C9 | 1.536 |
| C9-C10 | 1.541 |
| C10-C11 | 1.534 |
| C11-C12 | 1.510 |
| C12-O13 | 1.439 |
| O13-C14 | 1.336 |
| C14-F15 | 1.339 |
| C14-F16 | 1.339 |
| C14-F17 | 1.320 |
| C11-C18 | 1.517 |
| C18-O19 | 1.433 |
| O19-C20 | 1.382 |
| C20-F21 | 1.401 |
| C20-C22 | 1.509 |
| C22-C23 | 1.507 |
| C23-F24 | 1.408 |
| C8-C4 | 1.538 |
| C20-C9 | 1.516 |
| C23-C4 | 1.524 |

| angle | value (degrees) |
| --- | --- |
| N1-C2-O3 | 122.2 |
| N1-C2-C4 | 115.0 |
| O3-C2-C4 | 122.7 |
| C2-C4-N5 | 112.3 |
| C2-C4-C8 | 108.5 |
| C2-C4-C23 | 109.7 |
| N5-C4-C8 | 101.0 |
| N5-C4-C23 | 111.3 |
| C8-C4-C23 | 113.9 |
| C4-N5-C6 | 105.2 |
| N5-C6-C7 | 104.2 |
| C6-C7-C8 | 105.1 |
| C7-C8-C9 | 109.9 |
| C7-C8-C4 | 102.0 |